Relaxed molecules, computed positions (Å). Atoms in the order of the SMILES, hydrogens last

COC[C@@H]1C[C@H]1/C=C\C=O:

Double bonds: C7=C8, C9=O10

atom x y z
C1 -2.049 1.574 2.186
O2 -1.276 1.218 1.064
C3 0.102 1.277 1.348
C4 0.884 0.895 0.123
C5 0.388 1.245 -1.238
C6 0.364 -0.201 -0.779
C7 1.338 -1.126 -1.366
C8 1.185 -2.439 -1.612
C9 -0.032 -3.200 -1.326
O10 -0.137 -4.389 -1.547
H11 -3.093 1.508 1.894
H12 -1.864 0.893 3.023
H13 -1.827 2.595 2.508
H14 0.342 0.596 2.174
H15 0.375 2.293 1.662
H16 1.956 0.914 0.270
H17 -0.570 1.736 -1.307
H18 1.114 1.514 -1.991
H19 -0.612 -0.577 -0.519
H20 2.293 -0.677 -1.624
H21 1.995 -3.007 -2.050
H22 -0.876 -2.644 -0.889

COP(=O)(OC)c1ncccc1S:

Double bond: P3=O4
Aromatic bonds: C7:N8, C7:C12, N8:C9, C9:C10, C10:C11, C11:C12

atom x y z
C1 -0.805 -2.809 0.306
O2 -0.472 -2.185 -0.943
P3 0.514 -0.972 -1.050
O4 0.897 -0.678 -2.431
O5 1.681 -1.417 -0.092
C6 2.789 -0.530 0.107
C7 -0.282 0.430 -0.224
N8 -0.275 0.313 1.119
C9 -0.857 1.253 1.853
C10 -1.480 2.365 1.291
C11 -1.489 2.495 -0.082
C12 -0.883 1.517 -0.883
S13 -0.976 1.773 -2.616
H14 -1.263 -2.089 0.978
H15 0.091 -3.219 0.764
H16 -1.504 -3.602 0.066
H17 3.169 -0.181 -0.851
H18 3.552 -1.103 0.622
H19 2.479 0.311 0.724
H20 -0.824 1.115 2.925
H21 -1.942 3.110 1.922
H22 -1.957 3.348 -0.553
H23 -0.158 0.754 -2.953

CN(C)/C=C\[C@@H](C=O)c1ccco1:

Double bonds: C4=C5, C7=O8
Aromatic bonds: C9:C10, C9:O13, C10:C11, C11:C12, C12:O13

atom x y z
C1 -1.810 0.911 -1.657
N2 -2.489 0.253 -0.561
C3 -3.709 -0.425 -0.953
C4 -1.782 -0.337 0.460
C5 -0.481 -0.304 0.816
C6 0.686 0.419 0.184
C7 0.710 1.834 0.744
O8 0.469 2.819 0.091
C9 1.980 -0.257 0.478
C10 3.023 -0.637 -0.302
C11 4.000 -1.206 0.577
C12 3.478 -1.121 1.823
O13 2.246 -0.542 1.786
H14 -1.269 0.200 -2.294
H15 -2.555 1.413 -2.269
H16 -1.118 1.662 -1.286
H17 -4.217 -0.805 -0.071
H18 -3.519 -1.263 -1.634
H19 -4.370 0.281 -1.453
H20 -2.426 -0.915 1.113
H21 -0.250 -0.817 1.740
H22 0.599 0.497 -0.895
H23 0.934 1.901 1.823
H24 3.084 -0.527 -1.370
H25 4.957 -1.622 0.316
H26 3.830 -1.411 2.794